**Conformers (computed, gas phase, atoms numbered as in the SMILES, hydrogens last, machine-learned potential, ±0.1 kcal/mol)**

COC(=O)c1ncccc1S(C)(=O)=O

conformer,shape,ΔE (kcal/mol)
1,C1-O2-C3-O4 -2°; O2-C3-C5-N6 64°; C9-C10-S11-C12 103°,0.00
2,C1-O2-C3-O4 7°; O2-C3-C5-N6 -118°; C9-C10-S11-C12 97°,1.81

COc1cccnc1C(N)=O

conformer,shape,ΔE (kcal/mol)
1,C1-O2-C3-C4 0°; N7-C8-C9-N10 2°; C8-C9-N10-H18 -3°,0.00
2,C1-O2-C3-C4 97°; N7-C8-C9-N10 16°; C8-C9-N10-H18 -172°,0.43
3,C1-O2-C3-C4 -138°; N7-C8-C9-N10 23°; C8-C9-N10-H18 -167°,0.56
4,C1-O2-C3-C4 2°; N7-C8-C9-N10 153°; C8-C9-N10-H18 173°,3.43
5,C1-O2-C3-C4 0°; N7-C8-C9-N10 180°; C8-C9-N10-H18 0°,3.64

COc1cccnc1N(C)C

conformer,shape,ΔE (kcal/mol)
1,C1-O2-C3-C4 3°; N7-C8-N9-C10 126°,0.00
2,C1-O2-C3-C4 112°; N7-C8-N9-C10 -5°,0.76

COc1cccnc1OC(C)=O

conformer,shape,ΔE (kcal/mol)
1,C1-O2-C3-C4 5°; N7-C8-O9-C10 -110°; C8-O9-C10-C11 -177°,0.00
2,C1-O2-C3-C4 1°; N7-C8-O9-C10 53°; C8-O9-C10-C11 19°,4.07
3,C1-O2-C3-C4 116°; N7-C8-O9-C10 63°; C8-O9-C10-C11 13°,5.00

COc1ncccc1C(=O)O

conformer,shape,ΔE (kcal/mol)
1,C1-O2-C3-N4 0°; C7-C8-C9-O10 1°; C8-C9-O11-H18 0°,0.00
2,C1-O2-C3-N4 0°; C7-C8-C9-O10 2°; C8-C9-O11-H18 180°,2.24
3,C1-O2-C3-N4 0°; C7-C8-C9-O10 165°; C8-C9-O11-H18 178°,2.70

COc1ncccc1C1CC1

conformer,shape,ΔE (kcal/mol)
1,C1-O2-C3-N4 0°; C7-C8-C9-C10 -35°,0.00
2,C1-O2-C3-N4 0°; C7-C8-C9-C10 -97°,0.11
3,C1-O2-C3-N4 0°; C7-C8-C9-C10 -143°,0.50